**Calculated effects of one substituent (isolated molecules, 298.15 K, ±0.02 eV)**

Bond dissociation enthalpy:

| substituent | molecule | product | bond dissociation enthalpy (eV) |
| --- | --- | --- | --- |
| isopropenyl | C=C(C)C(CCOC)N=O | C=C(C)[CH]N=O + [CH2]COC | 2.433 |
| 4-(trifluoromethyl)phenyl | COCCC(N=O)c1ccc(C(F)(F)F)cc1 | [CH2]COC + O=N[CH]c1ccc(C(F)(F)F)cc1 | 2.495 |
| trimethylsilyl | COCCC(N=O)[Si](C)(C)C | [CH2]COC + C[Si](C)(C)[CH]N=O | 2.550 |
| methyl | COCCC(C)N=O | [CH2]COC + C[CH]N=O | 2.612 |
| H | COCCCN=O | [CH2]COC + [CH2]N=O | 2.646 |
| methylthio | COCCC(N=O)SC | [CH2]COC + CS[CH]N=O | 2.658 |
| cyanomethyl | COCCC(CC#N)N=O | [CH2]COC + N#CC[CH]N=O | 2.726 |
| fluoro | COCCC(F)N=O | [CH2]COC + O=N[CH]F | 2.833 |

Loss of water:

| substituent | molecule | product | reaction enthalpy (eV) |
| --- | --- | --- | --- |
| methoxy | C=CC(O)COC | C=CC=COC + O | 0.135 |
| phenyl | C=CC(O)Cc1ccccc1 | C=CC=Cc1ccccc1 + O | 0.163 |
| ethynyl | C#CCC(O)C=C | C#CC=CC=C + O | 0.178 |
| methyl | C=CC(O)CC | C=CC=CC + O | 0.236 |
| fluoromethyl | C=CC(O)CCF | C=CC=CCF + O | 0.336 |
| H | C=CC(C)O | C=CC=C + O | 0.356 |
| methylsulfonyl | C=CC(O)CS(C)(=O)=O | C=CC=CS(C)(=O)=O + O | 0.402 |